Proton affinities (calculated, gas phase, 298.15 K, ±2 kJ/mol)

C=CC(OC(C)=N)C(=O)OC

ion formed: atom | proton affinity (kJ/mol)
C=CC(OC(C)=[NH2+])C(=O)OC: N | 953.9
C=CC([OH+]C(C)=N)C(=O)OC: O | 800.4

N#CCCc1cccc(C=O)c1

N#CCCc1cccc(C=[OH+])c1: O | 852.8
[NH+]#CCCc1cccc(C=O)c1: N | 798.6

NC(=O)CSSCF

NC(=[OH+])CSSCF: O | 887.6
NC(=O)CS[SH+]CF: S | 805.0

CC(C)(C)C1CC(C(F)(F)F)OC1=O

CC(C)(C)C1CC(C(F)(F)F)OC1=[OH+]: O | 823.2

COC(=O)CB(C)C

COC(=[OH+])CB(C)C: O | 849.3

N#Cc1ccnc(O)c1

N#Cc1cc[nH+]c(O)c1: N | 865.0
[NH+]#Cc1ccnc(O)c1: N | 780.1
N#Cc1ccnc([OH2+])c1: O | 692.3

Cc1cnc(N(C)C)cn1

Cc1cnc(N(C)C)c[nH+]1: N | 947.8
Cc1c[nH+]c(N(C)C)cn1: N | 945.6

COCC[SiH2]C=O

C[OH+]CC[SiH2]C=O: O | 887.8

COC(=O)C(CN)CC(C)C

COC(=O)C(C[NH3+])CC(C)C: N | 958.6

CC(=O)CC(O)C=CC(=O)C1CO1

CC(=O)CC(O)C=CC(=[OH+])C1CO1: O | 877.8